## Fish cut from lithium fluoride, Li18F18, calculated

Root-mean-square spreads of the atoms along three axes (Å): as cut 4.3 × 1.5 × 1.1, relaxed 2.3 × 1.7 × 1.5

Energy released: 16.8 eV, ±2%

* * *

## Mushroom cut from different solids and heated, 1.5 ps at each temperature

| cut from | atoms | 300 K | 700 K | 1100 K | 1600 K | 2200 K |
| --- | --- | --- | --- | --- | --- | --- |
| germanium | Ge23H28 | holds its shape | holds its shape | holds its shape | holds its shape | holds its shape |
| copper | Cu30 | bends but holds | bends but holds | rearranges | loses its order and draws into a ball | loses its order and draws into a ball |
| magnesium oxide | Mg13O13 | loses its shape without heat | loses its shape without heat | loses its shape without heat | loses its shape without heat | loses its shape without heat |
| silicon | H30Si27 | holds its shape | holds its shape | holds its shape | holds its shape | holds its shape |
| table salt | Na11Cl11 | bends but holds | rearranges | rearranges | loses its order | loses its order and sheds a piece |
| silver | Ag26 | loses its shape without heat | loses its shape without heat | loses its shape without heat | loses its shape without heat | loses its shape without heat |
| silver chloride | Ag15Cl15 | bends but holds | bends but holds | rearranges | loses its order | loses its order |
| lithium fluoride | Li17F17 | bends but holds | rearranges | loses its order | loses its order | loses its order and sheds a piece |
| silicon carbide | C16H32Si14 | holds its shape | holds its shape | holds its shape | holds its shape | holds its shape |
| calcium oxide | Ca15O15 | loses its shape without heat | loses its shape without heat | loses its shape without heat | loses its shape without heat | loses its shape without heat |
| diamond | C22H28 | holds its shape | holds its shape | holds its shape | holds its shape | holds its shape |
| potassium bromide | K18Br18 | bends but holds | bends but holds | bends but holds | rearranges | loses its order |
| cubic boron nitride | B13H28N13 | holds its shape | holds its shape | holds its shape | holds its shape | holds its shape |